Isomers (calculated, gas phase, 298.15 K, ±0.8 kJ/mol)

C8H16O

isomer	enthalpy above the lowest of these (kJ/mol)
CC[C@H]1CC[C@@H](O)CC1	1.9
CC[C@H]1CC[C@H](O)CC1	0.0

C4H7BrO

isomer	enthalpy above the lowest of these (kJ/mol)
COC/C=C/Br	0.3
COC/C=C\Br	0.0

C15H13N3

isomer	enthalpy above the lowest of these (kJ/mol)
N#Cc1ccc(C/N=C\c2ccc(N)cc2)cc1	22.8
N#Cc1ccc(C/N=C/c2ccc(N)cc2)cc1	0.0